Computed conformers (isolated molecules, atoms numbered as in the SMILES, hydrogens last, ±0.1 kcal/mol)

CC(=O)C(=O)C(=O)[C@@H]1CO1

conformer: shape | energy above the lowest (kcal/mol)
- 1: C1-C2-C4-O5 -4°; C2-C4-C6-O7 -84°; C4-C6-C8-C9 47° | 0.00
- 2: C1-C2-C4-O5 1°; C2-C4-C6-O7 98°; C4-C6-C8-C9 72° | 0.77
- 3: C1-C2-C4-O5 -40°; C2-C4-C6-O7 -42°; C4-C6-C8-C9 -137° | 2.20
- 4: C1-C2-C4-O5 -43°; C2-C4-C6-O7 -40°; C4-C6-C8-C9 -140° | 2.21

CC(=O)C(=O)C(=O)CO

- 1: C1-C2-C4-O5 -34°; C2-C4-C6-O7 -47°; C4-C6-C8-O9 175°; C6-C8-O9-H15 3°; hydrogen bond O9-H···O7 2.09 Å | 0.00
- 2: C1-C2-C4-O5 -14°; C2-C4-C6-O7 -98°; C4-C6-C8-O9 -18°; C6-C8-O9-H15 -67°; hydrogen bond O9-H···O3 2.22 Å | 1.06

CC(=O)C(=O)C(=O)Cc1ccccc1

- 1: C1-C2-C4-O5 27°; C2-C4-C6-O7 52°; C4-C6-C8-C9 58°; C6-C8-C9-C10 -111° | 0.00
- 2: C1-C2-C4-O5 -28°; C2-C4-C6-O7 -51°; C4-C6-C8-C9 -59°; C6-C8-C9-C10 -71° | 0.00
- 3: C1-C2-C4-O5 33°; C2-C4-C6-O7 -138°; C4-C6-C8-C9 33°; C6-C8-C9-C10 54° | 0.19

CC(=O)C(=O)C(=O)F

- 1: C1-C2-C4-O5 2°; C2-C4-C6-O7 -101° | 0.00
- 2: C1-C2-C4-O5 0°; C2-C4-C6-O7 -179° | 3.62

CC(=O)C(=O)C(=O)N(C)C

- 1: C1-C2-C4-O5 38°; C2-C4-C6-O7 61°; C4-C6-N8-C9 7° | 0.00
- 2: C1-C2-C4-O5 -150°; C2-C4-C6-O7 41°; C4-C6-N8-C9 2° | 3.08

CC(=O)C(=O)C(=O)P(C)C

- 1: C1-C2-C4-O5 41°; C2-C4-C6-O7 49°; C4-C6-P8-C9 50° | 0.00
- 2: C1-C2-C4-O5 -29°; C2-C4-C6-O7 -54°; C4-C6-P8-C9 63° | 1.46
- 3: C1-C2-C4-O5 42°; C2-C4-C6-O7 39°; C4-C6-P8-C9 -67° | 1.47